Conformers (computed, gas phase, atoms numbered as in the SMILES, hydrogens last, machine-learned potential, ±0.4 kJ/mol)

**CC#C[C@H](O)C(=O)CCc1ccccc1**

conformer: shape | energy above the lowest (kJ/mol)
- 1: C3-C4-O5-H20 -116°; C3-C4-C6-O7 120°; C4-C6-C8-C9 -109°; C6-C8-C9-C10 61°; C8-C9-C10-C11 79°; hydrogen bond O5-H···O7 1.99 Å | 0.00
- 2: C3-C4-O5-H20 -120°; C3-C4-C6-O7 124°; C4-C6-C8-C9 -140°; C6-C8-C9-C10 68°; C8-C9-C10-C11 -94°; hydrogen bond O5-H···O7 1.98 Å | 0.78
- 3: C3-C4-O5-H20 -124°; C3-C4-C6-O7 127°; C4-C6-C8-C9 -154°; C6-C8-C9-C10 71°; C8-C9-C10-C11 -98°; hydrogen bond O5-H···O7 1.98 Å | 0.92
- 4: C3-C4-O5-H20 -111°; C3-C4-C6-O7 116°; C4-C6-C8-C9 174°; C6-C8-C9-C10 177°; C8-C9-C10-C11 -88°; hydrogen bond O5-H···O7 1.99 Å | 2.94
- 5: C3-C4-O5-H20 -124°; C3-C4-C6-O7 127°; C4-C6-C8-C9 -45°; C6-C8-C9-C10 -55°; C8-C9-C10-C11 -48°; hydrogen bond O5-H···O7 1.97 Å | 5.15

**CNC(=O)c1cccc(S)c1**

- 1: C1-N2-C3-O4 4°; N2-C3-C5-C6 -21°; C8-C9-S10-H19 -177° | 0.00
- 2: C1-N2-C3-O4 5°; N2-C3-C5-C6 157°; C8-C9-S10-H19 1° | 1.49
- 3: C1-N2-C3-O4 5°; N2-C3-C5-C6 156°; C8-C9-S10-H19 179° | 2.13
- 4: C1-N2-C3-O4 -161°; N2-C3-C5-C6 41°; C8-C9-S10-H19 -1° | 19.18

**C[C@H]1CCCC[C@H]1Cl**

- 1: C1 on C2 equatorial; Cl8 on C7 axial | 0.00
- 2: C1 on C2 axial; Cl8 on C7 equatorial | 5.81
- 3: differs in other angles | 25.73
- 4: differs in other angles | 28.53

**C[S@](=O)C#CCB(O)O**

- 1: C5-C6-B7-O8 1°; C6-B7-O8-H15 0°; C6-B7-O9-H16 180° | 0.00
- 2: C5-C6-B7-O8 1°; C6-B7-O8-H15 0°; C6-B7-O9-H16 0° | 12.99
- 3: C5-C6-B7-O8 175°; C6-B7-O8-H15 -1°; C6-B7-O9-H16 0° | 16.24
- 4: C5-C6-B7-O8 -93°; C6-B7-O8-H15 177°; C6-B7-O9-H16 -176° | 24.67
- 5: C5-C6-B7-O8 -103°; C6-B7-O8-H15 178°; C6-B7-O9-H16 -176° | 25.02

**C=C[C@H](S)C[C@H](C=C)C(=O)O**

- 1: C1-C2-C3-S4 -118°; C2-C3-S4-H16 54°; C2-C3-C5-C6 -65°; C3-C5-C6-C7 -66°; C5-C6-C7-C8 123° | 0.00
- 2: C1-C2-C3-S4 1°; C2-C3-S4-H16 -65°; C2-C3-C5-C6 -170°; C3-C5-C6-C7 -178°; C5-C6-C7-C8 122° | 2.69
- 3: C1-C2-C3-S4 -118°; C2-C3-S4-H16 54°; C2-C3-C5-C6 -175°; C3-C5-C6-C7 179°; C5-C6-C7-C8 121° | 4.18
- 4: C1-C2-C3-S4 119°; C2-C3-S4-H16 154°; C2-C3-C5-C6 -178°; C3-C5-C6-C7 -176°; C5-C6-C7-C8 -109° | 6.11
- 5: C1-C2-C3-S4 -119°; C2-C3-S4-H16 53°; C2-C3-C5-C6 -68°; C3-C5-C6-C7 -72°; C5-C6-C7-C8 -10° | 6.33

**CC(C)(C)/C(=C/CN)C1CC1**

- 1: C1-C2-C5-C6 123°; C5-C6-C7-N8 -101°; C6-C7-N8-H24 -166°; C2-C5-C9-C10 -147° | 0.00
- 2: C1-C2-C5-C6 -6°; C5-C6-C7-N8 -136°; C6-C7-N8-H24 -59°; C2-C5-C9-C10 145° | 0.37
- 3: C1-C2-C5-C6 122°; C5-C6-C7-N8 144°; C6-C7-N8-H24 -64°; C2-C5-C9-C10 -73° | 0.50